Calculated positions (Å), displacements from the relaxed shape (Å), forces (eV/Å, ±0.009) and work on the way back, half of force times distance (eV), distorted molecules. Atoms in the order of the SMILES, hydrogens last

## NC(=O)[C@@H]1O[C@@H]1C1CC1

18
positions, displacements, forces, work
N -1.55 1.98 0.07 -0.05 -0.12 0.03 1.80 7.47 -2.73 0.53
C -1.91 0.90 0.78 -0.02 -0.07 0.12 4.17 9.05 -4.97 0.66
O -2.87 0.46 0.49 0.13 -0.02 -0.08 -12.64 -7.12 -1.33 0.70
C -0.93 0.40 1.48 -0.10 0.09 -0.01 9.89 -1.79 -2.27 0.56
O 0.45 0.90 1.45 0.00 -0.05 -0.09 -1.77 1.17 0.95 0.07
C 0.15 -0.40 0.94 -0.19 -0.08 0.06 4.52 1.83 -3.14 0.60
C 0.69 -0.34 -0.63 0.10 0.04 -0.06 -9.78 8.98 8.87 0.58
C 1.90 -0.84 -0.90 -0.06 -0.04 0.14 12.63 4.92 -5.42 0.86
C 0.83 -1.55 -0.99 0.03 0.19 0.20 -6.84 -14.08 -10.74 2.51
H -2.21 2.68 -0.46 -0.03 0.04 0.00 0.72 -2.97 1.54 0.07
H -0.71 2.61 0.18 -0.11 0.11 -0.08 -0.77 -1.83 0.65 0.08
H -1.17 0.14 2.32 0.04 0.21 -0.11 -2.58 -2.92 9.61 0.89
H 0.86 -1.02 1.50 0.06 0.11 0.05 -1.23 -1.06 0.11 0.09
H 0.04 0.30 -1.16 -0.03 -0.06 0.01 0.34 0.96 -0.60 0.04
H 2.72 -1.08 -0.30 0.03 -0.05 -0.02 0.83 0.13 1.12 0.00
H 2.17 -0.51 -1.98 -0.18 -0.18 -0.06 0.66 -0.07 2.04 0.11
H 0.87 -2.43 -0.60 0.12 0.16 -0.07 -0.85 -4.73 4.44 0.58
H 0.46 -2.06 -2.07 0.06 -0.16 0.11 0.87 2.05 1.85 0.04

Sum of the work: 8.97 eV. Energy above the relaxed shape: 8.48 eV

## C=CO[C@@H](S)/C=C/C#N

16
positions, displacements, forces, work
C 0.95 2.40 1.49 0.01 0.11 -0.01 -1.16 -5.72 -2.24 0.31
C 1.09 0.92 1.53 -0.04 -0.05 -0.03 1.68 5.34 3.48 0.22
O 0.49 -0.01 0.85 -0.16 -0.03 0.14 0.29 -0.87 -1.68 0.13
C -0.20 0.41 -0.30 0.00 -0.03 0.02 -1.27 1.51 1.01 0.01
S 0.64 1.29 -1.59 -0.04 0.03 0.11 1.95 -1.93 -1.66 0.16
C -0.88 -0.76 -0.84 0.07 -0.03 0.00 -5.06 12.98 -5.53 0.37
C -0.77 -1.84 -0.40 -0.02 0.15 0.02 2.44 -15.53 4.72 1.14
C -1.44 -2.96 -1.03 0.04 0.12 -0.06 -5.99 -6.98 -1.64 0.49
N -2.17 -3.95 -1.34 -0.10 0.03 0.07 5.26 6.86 1.94 0.09
H 1.35 2.86 2.36 -0.04 -0.04 0.09 0.30 0.82 0.12 0.02
H 0.32 2.85 0.62 -0.07 0.06 -0.11 1.37 -0.36 2.10 0.17
H 1.76 0.45 2.38 0.04 -0.06 0.05 -1.47 1.10 -1.72 0.11
H -0.93 1.20 0.05 -0.03 0.00 0.01 0.32 -0.80 -0.44 0.01
H 1.28 0.11 -2.25 0.13 -0.02 -0.02 -1.21 2.16 1.25 0.11
H -1.86 -0.60 -1.48 -0.18 -0.08 0.14 2.70 0.16 0.71 0.20
H -0.09 -2.31 0.35 -0.06 -0.10 0.00 -0.17 1.28 -0.41 0.06

Sum of the work: 3.60 eV. Energy above the relaxed shape: 3.54 eV

## S=C(C[C@@H]1CO1)OC[C@@H]1CO1

21
positions, displacements, forces, work
S -2.04 0.68 1.50 0.05 0.00 0.02 -1.72 1.60 1.13 0.03
C -1.09 -0.36 0.83 -0.05 0.01 0.03 4.34 -1.21 -1.44 0.14
C -1.38 -1.65 0.20 0.05 0.02 0.05 -3.15 -1.04 -1.74 0.13
C -1.31 -1.54 -1.36 -0.01 0.03 -0.01 2.39 -1.69 2.76 0.05
C -2.37 -1.07 -2.09 0.07 0.08 0.08 -2.21 0.38 -4.49 0.24
O -2.10 -2.50 -2.11 -0.06 0.03 -0.02 0.95 0.41 0.84 0.03
O 0.32 -0.15 0.62 0.05 0.04 -0.07 -3.31 -1.57 0.30 0.12
C 0.78 1.04 1.15 -0.06 0.01 -0.04 3.30 -2.16 1.68 0.14
C 2.28 0.95 0.88 -0.02 -0.03 -0.02 0.39 3.00 -0.31 0.05
C 3.08 2.26 0.61 0.06 0.04 -0.04 -1.70 -4.55 -0.07 0.14
O 2.69 1.27 -0.44 0.02 -0.08 -0.01 0.44 1.20 0.59 0.05
H -0.76 -2.47 0.51 0.02 -0.01 -0.01 0.55 -0.09 0.32 0.00
H -2.47 -1.95 0.40 -0.01 -0.05 0.00 1.42 0.41 0.02 0.02
H -0.30 -1.43 -1.70 0.00 -0.05 0.03 0.14 0.15 -0.35 0.01
H -2.24 -0.67 -3.14 0.03 0.01 -0.02 -0.02 0.03 1.58 0.02
H -3.34 -0.95 -1.69 0.03 -0.03 -0.02 -0.79 0.88 0.75 0.03
H 0.63 1.06 2.23 -0.01 -0.04 -0.03 -0.20 0.31 -0.23 0.00
H 0.33 1.79 0.63 -0.03 -0.09 -0.06 -1.20 2.93 -1.24 0.08
H 2.80 0.13 1.32 -0.04 0.00 0.02 0.18 -0.48 0.27 0.00
H 2.57 3.15 0.68 0.08 -0.01 0.02 -1.13 1.63 -0.39 0.06
H 4.09 2.26 0.89 0.01 -0.01 0.02 1.32 -0.12 0.02 -0.01

Sum of the work: 1.32 eV. Energy above the relaxed shape: 1.30 eV

## C/N=C(/CCOC)OC(C)=O

24
positions, displacements, forces, work
C -2.55 -0.71 1.90 0.00 -0.04 -0.01 -0.32 2.19 1.82 0.05
N -2.12 0.54 1.24 0.02 0.00 0.02 -5.42 -1.54 1.44 0.04
C -0.98 0.69 0.97 -0.04 -0.02 0.05 5.71 1.98 -2.71 0.20
C -0.42 1.88 0.19 0.01 -0.02 0.01 -1.16 0.68 0.56 0.01
C 0.06 1.55 -1.20 -0.01 -0.01 0.01 0.49 -0.97 -0.54 0.00
O 1.32 0.87 -1.09 0.01 -0.01 0.02 -0.16 0.15 -0.05 0.00
C 1.74 0.38 -2.34 0.03 0.01 0.02 -2.99 -0.33 -1.08 0.06
O 0.09 -0.17 1.27 0.00 0.01 -0.02 0.08 0.45 1.50 0.01
C 0.28 -1.20 0.49 0.01 0.04 0.03 -1.26 -2.18 -2.77 0.09
C 1.48 -2.00 0.83 -0.03 0.00 -0.02 1.12 -0.84 1.11 0.03
O -0.45 -1.51 -0.45 0.02 0.00 0.00 0.62 0.77 1.30 -0.01
H -3.38 -0.43 2.60 0.00 0.00 0.02 0.89 -0.52 -0.82 0.01
H -1.71 -1.09 2.48 0.04 0.04 -0.01 -0.14 -0.45 0.05 0.01
H -2.89 -1.40 1.18 0.02 -0.02 0.01 -0.34 -0.85 -0.88 0.00
H -1.26 2.60 0.13 -0.01 -0.01 0.03 0.53 -0.36 -0.07 0.00
H 0.39 2.36 0.73 0.00 0.00 -0.01 -0.05 -0.17 0.03 0.00
H -0.65 0.89 -1.75 0.01 -0.04 -0.02 0.24 0.41 0.37 0.01
H 0.21 2.46 -1.80 0.01 -0.02 -0.01 -0.13 -0.01 0.16 0.00
H 2.66 -0.11 -2.25 -0.01 0.01 -0.03 1.46 -0.71 0.45 0.02
H 0.96 -0.37 -2.76 -0.03 -0.02 -0.02 1.11 0.93 0.73 0.03
H 1.82 1.17 -3.08 -0.01 -0.01 0.01 0.12 0.27 -0.04 0.00
H 1.52 -2.15 1.95 -0.02 0.00 0.03 0.09 0.12 -1.37 0.02
H 1.52 -2.99 0.29 -0.01 -0.04 -0.03 -0.27 1.33 0.60 0.03
H 2.35 -1.39 0.54 -0.02 0.00 -0.03 -0.23 -0.36 0.22 0.00

Sum of the work: 0.63 eV. Energy above the relaxed shape: 0.65 eV